**Bond lengths and angles, calculated (gas phase, atoms numbered as in the SMILES, hydrogens last)**

**COC(=O)O[C@@H]1C[C@@H]2[C@H](C[C@H]2S)[C@@H]1F**

bond	length (Å)
C1-O2	1.432
O2-C3	1.328
C3=O4	1.203
C3-O5	1.335
O5-C6	1.428
C6-C7	1.563
C7-C8	1.515
C8-C9	1.514
C9-C10	1.543
C10-C11	1.568
C11-S12	1.797
C9-C13	1.506
C13-F14	1.385
C13-C6	1.580
C11-C8	1.544

angle	value (degrees)
C1-O2-C3	113.7
O2-C3-O4	126.1
O2-C3-O5	108.1
O4-C3-O5	125.8
C3-O5-C6	114.4
O5-C6-C7	107.3
O5-C6-C13	111.2
C7-C6-C13	108.4
C6-C7-C8	100.3
C7-C8-C9	102.9
C7-C8-C11	138.8
C9-C8-C11	86.8
C8-C9-C10	88.3
C8-C9-C13	102.7

**CC(C)n1nc(CC(=O)c2nc[nH]n2)nc1O**

bond	length (Å)
C1-C2	1.520
C2-C3	1.520
C2-N4	1.456
N4:N5	1.367
N5:C6	1.317
C6-C7	1.482
C7-C8	1.517
C8=O9	1.206
C8-C10	1.491
C10:N11	1.366
N11:C12	1.314
C12:N13	1.346
N13:N14	1.342
C6:N15	1.366
N15:C16	1.312
C16-O17	1.338
C16:N4	1.335
N14:C10	1.325

angle	value (degrees)
C1-C2-C3	112.3
C1-C2-N4	109.8
C3-C2-N4	109.9
C2-N4-N5	121.9
C2-N4-C16	129.6
N5-N4-C16	108.4
N4-N5-C6	102.6
N5-C6-C7	122.2
N5-C6-N15	115.2
C7-C6-N15	122.6
C6-C7-C8	111.9
C7-C8-O9	123.8
C7-C8-C10	115.0
O9-C8-C10	121.2

**C[S@@](=O)[C@@H]1CC[C@@H](CCl)C1=O**

bond	length (Å)
C1-S2	1.791
S2=O3	1.481
S2-C4	1.815
C4-C5	1.528
C5-C6	1.534
C6-C7	1.527
C7-C8	1.512
C8-Cl9	1.789
C7-C10	1.527
C10=O11	1.206
C10-C4	1.524

angle	value (degrees)
C1-S2-O3	107.1
C1-S2-C4	96.8
O3-S2-C4	105.8
S2-C4-C5	111.3
S2-C4-C10	113.6
C5-C4-C10	104.2
C4-C5-C6	103.5
C5-C6-C7	104.0
C6-C7-C8	117.9
C6-C7-C10	104.4
C8-C7-C10	111.9
C7-C8-Cl9	111.4
C7-C10-O11	124.9
C7-C10-C4	108.6

**C[S@@](=O)[C@H]1CC[C@H](CCl)C1=O**

bond	length (Å)
C1-S2	1.792
S2=O3	1.485
S2-C4	1.830
C4-C5	1.528
C5-C6	1.542
C6-C7	1.535
C7-C8	1.514
C8-Cl9	1.794
C7-C10	1.523
C10=O11	1.207
C10-C4	1.519

angle	value (degrees)
C1-S2-O3	106.8
C1-S2-C4	97.9
O3-S2-C4	107.0
S2-C4-C5	109.4
S2-C4-C10	109.2
C5-C4-C10	104.1
C4-C5-C6	105.4
C5-C6-C7	106.1
C6-C7-C8	116.2
C6-C7-C10	105.7
C8-C7-C10	110.5
C7-C8-Cl9	111.4
C7-C10-O11	125.2
C7-C10-C4	109.2

**C=CCc1ccc([S@@](C)=O)cc1**

bond	length (Å)
C1=C2	1.331
C2-C3	1.506
C3-C4	1.502
C4:C5	1.396
C5:C6	1.389
C6:C7	1.391
C7-S8	1.790
S8-C9	1.801
S8=O10	1.481
C7:C11	1.387
C11:C12	1.391
C12:C4	1.394

angle	value (degrees)
C1-C2-C3	125.8
C2-C3-C4	114.3
C3-C4-C5	120.5
C3-C4-C12	120.6
C5-C4-C12	118.8
C4-C5-C6	120.8
C5-C6-C7	119.2
C6-C7-S8	120.5
C6-C7-C11	121.1
S8-C7-C11	118.4
C7-S8-C9	95.7
C7-S8-O10	107.1
C9-S8-O10	106.1
C7-C11-C12	119.0